Geometry of O=Cc1cccc(C[C@H](O)F)c1NO, C9H10FNO3, computed (isolated molecules, Å, at the energy minimum)

24
O=Cc1cccc(C[C@H](O)F)c1NO
O 2.634 2.640 0.302
C 2.625 1.599 0.937
C 1.570 0.585 0.935
C 1.782 -0.522 1.759
C 0.829 -1.511 1.879
C -0.354 -1.370 1.158
C -0.618 -0.296 0.310
C -1.929 -0.340 -0.445
C -1.797 -0.886 -1.859
O -1.070 -2.041 -1.950
F -1.201 0.096 -2.669
C 0.371 0.712 0.180
N 0.302 1.763 -0.698
O -0.959 2.285 -1.014
H 3.470 1.361 1.603
H 2.710 -0.579 2.314
H 0.984 -2.366 2.519
H -1.118 -2.133 1.251
H -2.591 -1.030 0.079
H -2.419 0.625 -0.481
H -2.769 -1.080 -2.305
H -0.292 -1.956 -1.387
H 0.965 2.508 -0.521
H -1.123 1.933 -1.897

Rotational constants (GHz): 1.001, 0.577, 0.417